Acidities of CC(=O)NC1COC(C(C)=O)C1, computed (isolated molecules, 298.15 K, ±0.02 eV):

ion formed: atom; deprotonation enthalpy (eV)
[CH2-]C(=O)C1CC(NC(C)=O)CO1: C; 15.078
CC(=O)[N-]C1COC(C(C)=O)C1: N; 15.221
CC(=O)NC1CO[C-](C(C)=O)C1: C; 15.647
[CH2-]C(=O)NC1COC(C(C)=O)C1: C; 15.971